Calculated vibrations (gas phase, harmonic)

C=CC(CC=O)CC=O, C7H10O2

Harmonic vibrations (cm^-1): 53, 78, 114, 142, 159, 200, 210, 285, 320, 346, 466, 662, 674, 686, 733, 807, 848, 912, 940, 943, 1002, 1006, 1036, 1081, 1132, 1185, 1225, 1262, 1286, 1320, 1346, 1384, 1403, 1422, 1426, 1451, 1458, 1466, 1691, 1773, 1779, 2923, 2928, 3028, 3030, 3050, 3072, 3082, 3140, 3167, 3234
Zero-point energy: 408.9 kJ/mol
Entropy at 298.15 K (vibrations below 60 cm^-1 counted as 60): 411.6 J/(mol K)
Rotational constants (GHz): 1.804, 1.332, 0.948

C=C[C@@H](CC=O)CCC#N, C8H11NO

Harmonic vibrations (cm^-1): 33, 75, 91, 108, 142, 165, 200, 258, 308, 327, 370, 382, 475, 575, 670, 712, 761, 792, 862, 896, 919, 952, 986, 1007, 1038, 1049, 1061, 1132, 1159, 1232, 1246, 1272, 1311, 1325, 1351, 1372, 1386, 1405, 1426, 1448, 1469, 1476, 1501, 1689, 1781, 2294, 2923, 3017, 3035, 3046, 3057, 3070, 3116, 3120, 3139, 3167, 3234
Zero-point energy: 457.0 kJ/mol
Entropy at 298.15 K (vibrations below 60 cm^-1 counted as 60): 433.5 J/(mol K)
Rotational constants (GHz): 2.103, 0.801, 0.706

C=C[C@@H](CC=O)CCc1ccccc1, C13H16O

Harmonic vibrations (cm^-1): 21, 30, 54, 56, 80, 94, 150, 189, 221, 266, 307, 353, 386, 412, 439, 454, 500, 543, 578, 628, 686, 712, 751, 773, 787, 851, 861, 920, 930, 942, 946, 986, 989, 1005, 1018, 1023, 1026, 1042, 1051, 1081, 1111, 1124, 1144, 1173, 1199, 1200, 1221, 1232, 1268, 1283, 1321, 1328, 1346, 1353, 1366, 1383, 1396, 1423, 1464, 1474, 1485, 1489, 1496, 1533, 1632, 1653, 1692, 1780, 2907, 3021, 3028, 3035, 3042, 3069, 3091, 3103, 3129, 3142, 3166, 3172, 3185, 3194, 3206, 3234
Zero-point energy: 672.5 kJ/mol
Entropy at 298.15 K (vibrations below 60 cm^-1 counted as 60): 498.8 J/(mol K)
Rotational constants (GHz): 0.888, 0.463, 0.368

C=C[C@@H](CC=O)CNC(C)=O, C8H13NO2

Harmonic vibrations (cm^-1): 45, 59, 67, 76, 108, 122, 174, 183, 234, 271, 288, 375, 415, 440, 502, 553, 613, 640, 666, 723, 756, 846, 887, 927, 939, 967, 1002, 1027, 1032, 1045, 1060, 1088, 1132, 1180, 1222, 1269, 1295, 1315, 1326, 1335, 1397, 1408, 1414, 1423, 1458, 1472, 1479, 1489, 1496, 1563, 1690, 1737, 1778, 2966, 3027, 3045, 3056, 3067, 3094, 3130, 3135, 3139, 3154, 3156, 3240, 3658
Zero-point energy: 531.6 kJ/mol
Entropy at 298.15 K (vibrations below 60 cm^-1 counted as 60): 468.1 J/(mol K)
Rotational constants (GHz): 1.208, 0.962, 0.656

C=C[C@@H](CC=O)CS(C)(=O)=O, C7H12O3S

Harmonic vibrations (cm^-1): 34, 53, 75, 114, 126, 174, 185, 204, 258, 265, 299, 334, 355, 380, 467, 507, 539, 662, 707, 756, 770, 792, 815, 931, 935, 947, 971, 980, 985, 1034, 1056, 1116, 1154, 1173, 1195, 1257, 1274, 1314, 1338, 1353, 1358, 1373, 1400, 1425, 1454, 1457, 1463, 1464, 1467, 1689, 1777, 2943, 3033, 3061, 3062, 3068, 3085, 3140, 3142, 3168, 3172, 3176, 3237
Zero-point energy: 487.5 kJ/mol
Entropy at 298.15 K (vibrations below 60 cm^-1 counted as 60): 464.5 J/(mol K)
Rotational constants (GHz): 1.379, 0.705, 0.571

C=C[C@@H](CN)CC=O, C6H11NO

Harmonic vibrations (cm^-1): 65, 76, 120, 160, 182, 250, 258, 298, 340, 394, 574, 672, 687, 751, 852, 865, 908, 941, 964, 973, 1030, 1037, 1086, 1118, 1166, 1224, 1231, 1286, 1317, 1333, 1360, 1400, 1413, 1424, 1448, 1467, 1519, 1663, 1691, 1777, 2921, 3008, 3025, 3056, 3069, 3108, 3135, 3144, 3234, 3515, 3599
Zero-point energy: 431.5 kJ/mol
Entropy at 298.15 K (vibrations below 60 cm^-1 counted as 60): 397.3 J/(mol K)
Rotational constants (GHz): 2.618, 1.418, 1.099